## Reaction energies (computed, gas phase, 298.15 K, ±0.6 kcal/mol)

| reaction | type | ΔH (kcal/mol) |
| --- | --- | --- |
| OCC1(Cl)CC(B(O)O)C1 + Cl = OCC1CC(B(O)O)C1 + ClCl | reverse of the chlorination of a saturated carbon | 33.8 |
| CC(CCCO)B(O)O = OCC1CC(B(O)O)C1 + [H][H] | reverse of the opening of the four-membered ring with hydrogen | 28.1 |
| OC(Cl)C1CC(F)CCN1 + Cl = OCC1CC(F)CCN1 + ClCl | reverse of the chlorination of a saturated carbon | 36.2 |
| CC1CC(F)CCN1 + CO = OCC1CC(F)CCN1 + C | reverse of the exchange of groups with methane | -6.2 |